Isomers of C8H7FN2O3 (computed, isolated molecules, 298.15 K, from a machine-learned potential, ±1 kJ/mol)

isomer	relative enthalpy (kJ/mol)
O=[N+]([O-])/C(Cc1ccc(F)cc1)=N\O	2.4
O=[N+]([O-])/C(Cc1ccc(F)cc1)=N/O	0.0